## Proton affinities, computed (isolated molecules, 298.15 K, machine-learned potential, ±2 kJ/mol)

### CC(=O)CCC(C)NC(C)=O

ion formed: atom | proton affinity (kJ/mol)
- CC(=O)CCC(C)NC(C)=[OH+]: O | 957.1
- CC(=O)NC(C)CCC(C)=[OH+]: O | 912.1

### CC(C)c1cc(O)cc(C#N)c1

- CC(C)c1cc(O)cc(C#[NH+])c1: N | 825.0
- CC(C)c1cc([OH2+])cc(C#N)c1: O | 714.4